Computed conformers (isolated molecules, atoms numbered as in the SMILES, hydrogens last, ±0.004 eV):

C=CC[C@@H](Cl)CCc1ccncc1:

conformer: shape, ΔE (eV)
1: C1-C2-C3-C4 119°; C2-C3-C4-Cl5 171°; C3-C4-C6-C7 177°; C4-C6-C7-C8 -59°; C6-C7-C8-C9 104°, 0.000
2: C1-C2-C3-C4 116°; C2-C3-C4-Cl5 62°; C3-C4-C6-C7 178°; C4-C6-C7-C8 -60°; C6-C7-C8-C9 104°, 0.009
3: C1-C2-C3-C4 -123°; C2-C3-C4-Cl5 63°; C3-C4-C6-C7 177°; C4-C6-C7-C8 -59°; C6-C7-C8-C9 -76°, 0.022
4: C1-C2-C3-C4 -110°; C2-C3-C4-Cl5 174°; C3-C4-C6-C7 179°; C4-C6-C7-C8 -59°; C6-C7-C8-C9 -74°, 0.028
5: C1-C2-C3-C4 -12°; C2-C3-C4-Cl5 166°; C3-C4-C6-C7 174°; C4-C6-C7-C8 -60°; C6-C7-C8-C9 -75°, 0.035

C=CCC[C@@H](Cl)[C@H]1CO1:

1: C1-C2-C3-C4 -117°; C2-C3-C4-C5 63°; C3-C4-C5-Cl6 68°; C4-C5-C7-C8 -22°, 0.000
2: C1-C2-C3-C4 -114°; C2-C3-C4-C5 61°; C3-C4-C5-Cl6 63°; C4-C5-C7-C8 91°, 0.002
3: C1-C2-C3-C4 128°; C2-C3-C4-C5 -65°; C3-C4-C5-Cl6 172°; C4-C5-C7-C8 97°, 0.026
4: C1-C2-C3-C4 -116°; C2-C3-C4-C5 62°; C3-C4-C5-Cl6 63°; C4-C5-C7-C8 -139°, 0.027
5: C1-C2-C3-C4 -118°; C2-C3-C4-C5 179°; C3-C4-C5-Cl6 63°; C4-C5-C7-C8 90°, 0.030

C=CCC[C@@H](Cl)CF:

1: C1-C2-C3-C4 -118°; C2-C3-C4-C5 62°; C3-C4-C5-Cl6 65°; C4-C5-C7-F8 63°, 0.000
2: C1-C2-C3-C4 118°; C2-C3-C4-C5 175°; C3-C4-C5-Cl6 66°; C4-C5-C7-F8 62°, 0.028
3: C1-C2-C3-C4 0°; C2-C3-C4-C5 177°; C3-C4-C5-Cl6 66°; C4-C5-C7-F8 62°, 0.037
4: C1-C2-C3-C4 108°; C2-C3-C4-C5 59°; C3-C4-C5-Cl6 62°; C4-C5-C7-F8 63°, 0.045
5: C1-C2-C3-C4 -115°; C2-C3-C4-C5 63°; C3-C4-C5-Cl6 64°; C4-C5-C7-F8 174°, 0.048

C=CCC[C@@H](Cl)NC(C)=O:

1: C1-C2-C3-C4 121°; C2-C3-C4-C5 -69°; C3-C4-C5-Cl6 -60°; C4-C5-N7-C8 148°; C5-N7-C8-C9 176°, 0.000
2: C1-C2-C3-C4 -112°; C2-C3-C4-C5 -58°; C3-C4-C5-Cl6 177°; C4-C5-N7-C8 132°; C5-N7-C8-C9 175°, 0.036
3: C1-C2-C3-C4 117°; C2-C3-C4-C5 173°; C3-C4-C5-Cl6 61°; C4-C5-N7-C8 150°; C5-N7-C8-C9 173°, 0.038
4: C1-C2-C3-C4 7°; C2-C3-C4-C5 69°; C3-C4-C5-Cl6 66°; C4-C5-N7-C8 86°; C5-N7-C8-C9 179°, 0.070
5: C1-C2-C3-C4 122°; C2-C3-C4-C5 -71°; C3-C4-C5-Cl6 -61°; C4-C5-N7-C8 162°; C5-N7-C8-C9 -14°, 0.074

C=CCC[C@@H](Cl)[N+](=O)[O-]:

1: C1-C2-C3-C4 112°; C2-C3-C4-C5 -65°; C3-C4-C5-Cl6 179°; C4-C5-N7-O8 121°, 0.000
2: C1-C2-C3-C4 -115°; C2-C3-C4-C5 62°; C3-C4-C5-Cl6 66°; C4-C5-N7-O8 -86°, 0.011
3: C1-C2-C3-C4 118°; C2-C3-C4-C5 179°; C3-C4-C5-Cl6 180°; C4-C5-N7-O8 -57°, 0.035
4: C1-C2-C3-C4 -116°; C2-C3-C4-C5 -176°; C3-C4-C5-Cl6 -179°; C4-C5-N7-O8 -59°, 0.037
5: C1-C2-C3-C4 -117°; C2-C3-C4-C5 -179°; C3-C4-C5-Cl6 67°; C4-C5-N7-O8 -77°, 0.052